# Geometry of CC[C@]12[C@H](CCCC[C@@H]1C(=O)OC)CCC[C@@H]2C(F)F, C16H26F2O2 (calculated, isolated molecules, Å, at the energy minimum)

Rotational constants (GHz): 0.447, 0.315, 0.268

46
CC[C@]12[C@H](CCCC[C@@H]1C(=O)OC)CCC[C@@H]2C(F)F
H -2.01 0.94 1.21
H 1.49 2.26 0.99
C 0.09 -1.40 -2.37
H -2.58 1.64 -1.69
H -0.84 -4.85 -0.26
H 1.90 2.54 -1.33
H -0.88 -0.86 1.05
C 0.03 2.12 2.56
C 0.02 0.65 2.99
C 0.30 0.26 -0.37
H 0.25 3.47 0.93
C -2.01 -0.39 -1.31
C -0.53 -0.22 -1.61
C -1.83 1.54 0.31
O 1.85 -2.45 0.45
C 0.42 2.41 1.11
H 2.14 -0.50 -1.20
H 3.12 1.52 -2.06
H -0.46 0.60 -2.33
C 0.86 -0.31 2.15
H -3.65 0.81 -0.58
C 0.08 -4.28 -0.15
H 0.74 2.67 3.19
C -2.60 0.94 -0.85
H 0.37 0.59 4.02
O -0.33 -2.96 0.22
C 0.18 -0.73 0.83
H -2.53 -0.73 -2.21
H -2.20 2.54 0.53
H 0.71 -4.71 0.62
H 1.86 0.09 1.96
H 1.02 -1.21 2.73
H 0.62 -4.26 -1.10
H -2.17 -1.17 -0.56
H 0.78 -2.01 -1.81
H -0.95 2.56 2.76
F -0.87 -2.23 -2.87
H 2.39 0.58 0.11
F 0.78 -0.93 -3.45
H -1.00 0.27 3.01
C 2.07 1.56 -1.77
H -0.24 2.23 -0.89
C 1.78 0.43 -0.78
H 1.48 1.48 -2.68
C -0.33 1.63 0.02
C 0.69 -2.11 0.48